Conformers, computed (gas phase, atoms numbered as in the SMILES, hydrogens last, ±0.1 kcal/mol)

**CC[C@@H]1[C@@H]2CCC[C@@H]2C[C@@H]1C(C)(C)C**

conformer: shape | relative energy (kcal/mol)
- 1: C1-C2-C3-C4 -82°; C9-C10-C11-C12 77° | 0.00
- 2: C1-C2-C3-C4 -88°; C9-C10-C11-C12 -167° | 0.58
- 3: C1-C2-C3-C4 -141°; C9-C10-C11-C12 178° | 1.34
- 4: C1-C2-C3-C4 62°; C9-C10-C11-C12 65° | 2.00

**CC[C@@H]1[C@@H]2CCC[C@@H]2C[C@H]1C(C)(C)C**

- 1: C1-C2-C3-C4 -57°; C9-C10-C11-C12 -160° | 0.00
- 2: C1-C2-C3-C4 -64°; C9-C10-C11-C12 -66° | 0.71
- 3: C1-C2-C3-C4 72°; C9-C10-C11-C12 74° | 2.72
- 4: C1-C2-C3-C4 -170°; C9-C10-C11-C12 178° | 3.18
- 5: C1-C2-C3-C4 83°; C9-C10-C11-C12 -67° | 3.98

**CC[C@@H]1[C@@H]2CCC[C@H]2C[C@@H]1C(C)(C)C**

- 1: C1-C2-C3-C4 -83°; C9-C10-C11-C12 65° | 0.00
- 2: C1-C2-C3-C4 -144°; C9-C10-C11-C12 55° | 1.22
- 3: C1-C2-C3-C4 55°; C9-C10-C11-C12 175° | 2.24

**CC[C@@H]1[C@H]2CCC[C@@H]2C[C@@H]1C(C)(C)C**

- 1: C1-C2-C3-C4 -63°; C9-C10-C11-C12 53° | 0.00
- 2: C1-C2-C3-C4 -61°; C9-C10-C11-C12 -65° | 0.12
- 3: C1-C2-C3-C4 -154°; C9-C10-C11-C12 170° | 0.79
- 4: C1-C2-C3-C4 40°; C9-C10-C11-C12 166° | 3.21
- 5: C1-C2-C3-C4 46°; C9-C10-C11-C12 -60° | 3.43

**Cc1ccc(/C(CN(C)C)=N\O)cc1**

- 1: C4-C5-C6-C7 -41°; C5-C6-C7-N8 76°; C6-C7-N8-C9 69°; C6-N11-O12-H28 -177° | 0.00
- 2: C4-C5-C6-C7 135°; C5-C6-C7-N8 75°; C6-C7-N8-C9 -170°; C6-N11-O12-H28 -177° | 0.05
- 3: C4-C5-C6-C7 143°; C5-C6-C7-N8 -52°; C6-C7-N8-C9 173°; C6-N11-O12-H28 -176° | 0.29
- 4: C4-C5-C6-C7 -141°; C5-C6-C7-N8 52°; C6-C7-N8-C9 -174°; C6-N11-O12-H28 176° | 0.31

**C=C[C@@H](S/C=C/Cl)c1ccc(C)cc1**

- 1: C1-C2-C3-S4 111°; C2-C3-S4-C5 -61°; C3-S4-C5-C6 -134°; C2-C3-C8-C9 118° | 0.00
- 2: C1-C2-C3-S4 108°; C2-C3-S4-C5 173°; C3-S4-C5-C6 132°; C2-C3-C8-C9 120° | 0.38
- 3: C1-C2-C3-S4 -127°; C2-C3-S4-C5 -175°; C3-S4-C5-C6 133°; C2-C3-C8-C9 -69° | 0.38
- 4: C1-C2-C3-S4 106°; C2-C3-S4-C5 174°; C3-S4-C5-C6 -125°; C2-C3-C8-C9 121° | 0.80
- 5: C1-C2-C3-S4 2°; C2-C3-S4-C5 -174°; C3-S4-C5-C6 -118°; C2-C3-C8-C9 131° | 1.22